# Bond dissociation enthalpy by substituent (calculated, gas phase, 298.15 K, from a machine-learned potential, ±0.5 kcal/mol)

substituent     molecule                   product                             bond dissociation enthalpy (kcal/mol)
acetoxy         CC(=O)OCCCCOS(C)(=O)=O     CC(=O)OCCC[CH]OS(C)(=O)=O + [H]     98.9
phenyl          CS(=O)(=O)OCCCCc1ccccc1    CS(=O)(=O)O[CH]CCCc1ccccc1 + [H]    99.0
chloro          CS(=O)(=O)OCCCCCl          CS(=O)(=O)O[CH]CCCCl + [H]          99.3
methylsulfonyl  CS(=O)(=O)CCCCOS(C)(=O)=O  CS(=O)(=O)CCC[CH]OS(C)(=O)=O + [H]  99.5
ethyl           CCCCCCOS(C)(=O)=O          CCCCC[CH]OS(C)(=O)=O + [H]          99.7
H               CCCCOS(C)(=O)=O            CCC[CH]OS(C)(=O)=O + [H]            99.8
amino           CS(=O)(=O)OCCCCN           CS(=O)(=O)O[CH]CCCN + [H]           99.9
formyl          CS(=O)(=O)OCCCCC=O         CS(=O)(=O)O[CH]CCCC=O + [H]         100.0